**Computed enthalpies of isomers (isolated molecules, 298.15 K)**

**C4H6N2 (±0.7 kJ/mol)**

isomer,enthalpy above the lowest of these (kJ/mol)
C/N=C(/C)C#N,0.0
C/N=C(\C)C#N,14.4

**C16H14ClN3OS (±1.3 kJ/mol)**

isomer,enthalpy above the lowest of these (kJ/mol)
CSc1c(Cl)c(/C=N/c2ccc(C#N)cc2)cc(N)c1CO,0.0
CSc1c(Cl)c(/C=N\c2ccc(C#N)cc2)cc(N)c1CO,15.9

**C16H15NO (±3 kJ/mol)**

isomer,enthalpy above the lowest of these (kJ/mol)
Nc1ccc(CC(=O)/C=C/c2ccccc2)cc1,0.0
Nc1ccc(/C=C/C=C\Oc2ccccc2)cc1,75.7
COc1ccc(/C=C/C=C/c2ccncc2)cc1,97.3
CC(=O)C/C=C/C=C/C=C/c1ccc(C#N)cc1,107.0
COc1ccc(C=C=Cc2ccc(N)cc2)cc1,133.7

**C6H7NO3S (±2 kJ/mol)**

isomer,enthalpy above the lowest of these (kJ/mol)
CC(=O)Oc1csc(CO)n1,0.0
COC(=O)c1csc(CO)n1,7.1
CC(=O)Oc1nc(CO)cs1,8.9
COc1nc(OC(C)=O)cs1,20.5
COC(=O)c1csc(OC)n1,26.4
COc1csc(OC(C)=O)n1,39.2